Bond dissociation enthalpy by substituent (calculated, gas phase, 298.15 K, ±2 kJ/mol)

substituent	molecule	product	bond dissociation enthalpy (kJ/mol)
H	C#CCC1=CCC1	C#CCC1=[C]CC1 + [H]	467.9
hydroxy	C#CCC1=CC(O)C1	C#CCC1=[C]C(O)C1 + [H]	468.4
2-thienyl	C#CCC1=CC(c2cccs2)C1	C#CCC1=[C]C(c2cccs2)C1 + [H]	469.0
cyanomethyl	C#CCC1=CC(CC#N)C1	C#CCC1=[C]C(CC#N)C1 + [H]	470.6
difluoromethyl	C#CCC1=CC(C(F)F)C1	C#CCC1=[C]C(C(F)F)C1 + [H]	474.0
chloro	C#CCC1=CC(Cl)C1	C#CCC1=[C]C(Cl)C1 + [H]	476.4